**Geometry of CP(C)C[C@H](CC=O)c1ccc([N+](=O)[O-])cc1, C12H16NO3P (calculated, isolated molecules, Å, at the energy minimum)**

Rotational constants (GHz): 0.742, 0.191, 0.172

33
CP(C)C[C@H](CC=O)c1ccc([N+](=O)[O-])cc1 C12H16NO3P
C 3.94 -1.22 -1.21
P 2.70 0.05 -1.68
C 1.85 -0.86 -3.03
C 1.49 -0.24 -0.31
C 0.25 0.64 -0.42
C 0.59 2.10 -0.13
C -0.46 3.08 -0.60
O -1.40 2.78 -1.30
C -0.86 0.16 0.49
C -2.14 -0.05 -0.01
C -3.17 -0.50 0.81
C -2.89 -0.72 2.15
N -3.97 -1.20 3.03
O -3.70 -1.39 4.20
O -5.07 -1.38 2.53
C -1.63 -0.51 2.69
C -0.62 -0.07 1.85
H 4.47 -0.91 -0.31
H 4.67 -1.33 -2.01
H 3.48 -2.19 -1.03
H 0.97 -0.30 -3.36
H 1.54 -1.86 -2.71
H 2.52 -0.95 -3.88
H 2.01 -0.05 0.63
H 1.20 -1.30 -0.31
H -0.14 0.59 -1.44
H 1.52 2.38 -0.64
H 0.76 2.27 0.93
H -0.31 4.12 -0.28
H -2.34 0.15 -1.06
H -4.17 -0.67 0.43
H -1.46 -0.70 3.73
H 0.37 0.09 2.26